Bonds broken and formed, computed (gas phase, 298.15 K, bond dissociation enthalpies in kcal/mol, machine-learned potential, ±0.5 kcal/mol)

N#CC1CCN(C=O)C1 + F (hydrogen fluoride) → O=CF + N#CC1CCNC1: ΔH 14.0 kcal/mol
  broken: C-N in N#CC1CCN(C=O)C1 90.5, F-H in F (hydrogen fluoride) 136.3
  formed: C-F in O=CF 120.5, N-H in N#CC1CCNC1 92.3

C=C(O)CCOC + [H][H] (hydrogen) → C=CO (vinyl alcohol) + CCOC: ΔH -3.5 kcal/mol
  broken: C-C in C=C(O)CCOC 104.3, H-H in [H][H] (hydrogen) 104.1
  formed: C-H in C=CO (vinyl alcohol) 109.4, C-H in CCOC 102.5